## Calculated conformers (gas phase, atoms numbered as in the SMILES, hydrogens last, machine-learned potential, ±0.4 kJ/mol)

### N#Cc1ccc(C(=O)O)cc1N

conformer,shape,energy above the lowest (kJ/mol)
1,C5-C6-C7-O8 179°; C6-C7-O9-H15 -180°; C10-C11-N12-H17 164°,0.00
2,C5-C6-C7-O8 1°; C6-C7-O9-H15 -180°; C10-C11-N12-H17 -164°,0.81
3,C5-C6-C7-O8 -157°; C6-C7-O9-H15 7°; C10-C11-N12-H17 -21°,24.93
4,C5-C6-C7-O8 -25°; C6-C7-O9-H15 -9°; C10-C11-N12-H17 23°,28.75

### CCc1nc(S(C)(=O)=O)c[nH]1

conformer,shape,energy above the lowest (kJ/mol)
1,C1-C2-C3-N4 26°; N4-C5-S6-C7 -58°,0.00
2,C1-C2-C3-N4 97°; N4-C5-S6-C7 58°,0.47
3,C1-C2-C3-N4 -77°; N4-C5-S6-C7 -58°,0.51
4,C1-C2-C3-N4 -52°; N4-C5-S6-C7 58°,0.62
5,C1-C2-C3-N4 143°; N4-C5-S6-C7 59°,1.39

### CCS[C@H](Cl)OC(=O)c1nnc(NO)nc1Oc1nnsn1

conformer,shape,energy above the lowest (kJ/mol)
1,C1-C2-S3-C4 -72°; C2-S3-C4-Cl5 82°; S3-C4-O6-C7 -148°; C4-O6-C7-O8 2°; O6-C7-C9-N10 -4°; hydrogen bond O14-H···N11 1.97 Å,0.00
2,C1-C2-S3-C4 78°; C2-S3-C4-Cl5 57°; S3-C4-O6-C7 -92°; C4-O6-C7-O8 -6°; O6-C7-C9-N10 -16°; hydrogen bond O14-H···N15 2.04 Å,3.03
3,C1-C2-S3-C4 69°; C2-S3-C4-Cl5 50°; S3-C4-O6-C7 -147°; C4-O6-C7-O8 -2°; O6-C7-C9-N10 150°; hydrogen bond O14-H···N15 2.04 Å,4.84
4,C1-C2-S3-C4 -176°; C2-S3-C4-Cl5 -65°; S3-C4-O6-C7 -154°; C4-O6-C7-O8 3°; O6-C7-C9-N10 8°; hydrogen bond O14-H···N11 1.98 Å,4.95
5,C1-C2-S3-C4 72°; C2-S3-C4-Cl5 -123°; S3-C4-O6-C7 -83°; C4-O6-C7-O8 -2°; O6-C7-C9-N10 23°; hydrogen bond O14-H···N15 2.03 Å,5.82

### CC(=O)Oc1ccc2ccc(C(N)=O)cc2n1

conformer,shape,energy above the lowest (kJ/mol)
1,C1-C2-O4-C5 180°; C2-O4-C5-C6 68°; C10-C11-C12-N13 162°; C11-C12-N13-H25 -173°,0.00
2,C1-C2-O4-C5 179°; C2-O4-C5-C6 84°; C10-C11-C12-N13 -162°; C11-C12-N13-H25 20°,0.21
3,C1-C2-O4-C5 179°; C2-O4-C5-C6 61°; C10-C11-C12-N13 -21°; C11-C12-N13-H25 -22°,4.44
4,C1-C2-O4-C5 32°; C2-O4-C5-C6 -149°; C10-C11-C12-N13 -161°; C11-C12-N13-H25 173°,9.92
5,C1-C2-O4-C5 34°; C2-O4-C5-C6 -154°; C10-C11-C12-N13 -21°; C11-C12-N13-H25 -172°,13.66